## Calculated vibrations (gas phase, harmonic)

### C[C@@]12CCCC[C@@H]1CCC[C@@H]2CN, C12H23N

Vibrational wavenumbers, cm⁻¹: 81, 102, 144, 158, 187, 211, 230, 282, 294, 312, 334, 338, 367, 412, 423, 435, 478, 496, 545, 555, 628, 707, 804, 814, 824, 852, 862, 886, 898, 924, 944, 957, 981, 993, 1007, 1017, 1040, 1044, 1069, 1081, 1091, 1100, 1111, 1153, 1158, 1186, 1195, 1209, 1217, 1247, 1257, 1298, 1303, 1313, 1322, 1331, 1342, 1358, 1364, 1372, 1381, 1384, 1390, 1392, 1397, 1404, 1414, 1426, 1483, 1491, 1492, 1496, 1497, 1506, 1512, 1515, 1516, 1528, 1657, 2964, 2984, 3012, 3014, 3019, 3022, 3027, 3029, 3030, 3034, 3038, 3062, 3064, 3067, 3068, 3073, 3075, 3084, 3097, 3106, 3131, 3498, 3584
Zero-point energy: 212.4 kcal/mol
Entropy at 298.15 K (vibrations below 60 cm^-1 counted as 60): 453.0 J/(mol K)
Rotational constants (GHz): 1.226, 0.636, 0.514

### O=[N+]([O-])c1ccsn1, C3H2N2O2S

Vibrational wavenumbers, cm⁻¹: 50, 194, 234, 401, 488, 523, 598, 667, 749, 795, 801, 851, 870, 916, 960, 1082, 1202, 1354, 1390, 1454, 1534, 1615, 3248, 3274
Zero-point energy: 36.1 kcal/mol
Entropy at 298.15 K (vibrations below 60 cm^-1 counted as 60): 342.3 J/(mol K)
Rotational constants (GHz): 4.720, 1.303, 1.021